Bonds broken and formed (computed, gas phase, 298.15 K, bond dissociation enthalpies in kJ/mol, from a machine-learned potential, ±2 kJ/mol):

CNC(=O)C(N)C(C)C + C -> CCC(C)C(N)C(=O)NC + [H][H]: ΔH 56 kJ/mol
  broken: C-H in CNC(=O)C(N)C(C)C 423, C-H in C 438
  formed: C-C in CCC(C)C(N)C(=O)NC 370, H-H in [H][H] 435

CNC(=O)C(N)COC + BrBr -> COCC(N)C(=O)NCBr + Br: ΔH -51 kJ/mol
  broken: C-H in CNC(=O)C(N)COC 390, Br-Br in BrBr 192
  formed: C-Br in COCC(N)C(=O)NCBr 268, H-Br in Br 365